**Bond strengths, calculated (gas phase, 298.15 K, ±1.8 kJ/mol)**

**C#CC=CS**

bond: radicals formed; bond dissociation enthalpy (kJ/mol)
- C-C: [C]#C + [CH]=CS; 588
- C-S: [CH]=CC#C + [SH]; 381
- C-H: [C]#CC=CS + [H]; 525
- C-H: C#C[C]=CS + [H]; 432
- C-H: C#CC=[C]S + [H]; 454
- S-H: C#CC=C[S] + [H]; 339

**C#CCC=CBr**

- C-C: [C]#C + [CH2]C=CBr; 454
- C-C: C#C[CH2] + [CH]=CBr; 370
- C-Br: [CH]=CCC#C + [Br]; 339
- C-H: [C]#CCC=CBr + [H]; 559
- C-H: C#C[CH]C=CBr + [H]; 328
- C-H: C#CC[C]=CBr + [H]; 454
- C-H: C#CCC=[C]Br + [H]; 457

**C#CCC=CC**

- C-C: [C]#C + [CH2]C=CC; 460
- C-C: C#C[CH2] + [CH]=CC; 375
- C-C: [CH]=CCC#C + [CH3]; 429
- C-H: [C]#CCC=CC + [H]; 558
- C-H: C#C[CH]C=CC + [H]; 328
- C-H: C#CC[C]=CC + [H]; 460
- C-H: C#CCC=[C]C + [H]; 456
- C-H: C#CCC=C[CH2] + [H]; 366

**C#CCC=CC#N**

- C-C: [C]#C + [CH2]C=CC#N; 450
- C-C: C#C[CH2] + [CH]=CC#N; 389
- C-C: [CH]=CCC#C + [C]#N; 559
- C-H: [C]#CCC=CC#N + [H]; 560
- C-H: C#C[CH]C=CC#N + [H]; 324
- C-H: C#CC[C]=CC#N + [H]; 467
- C-H: C#CCC=[C]C#N + [H]; 453

**C#CCC=CC(=O)O**

- C-C: [C]#C + [CH2]C=CC(=O)O; 453
- C-C: C#C[CH2] + [CH]=CC(=O)O; 383
- C-C: [CH]=CCC#C + O=[C]O; 444
- C-O: C#CCC=C[C]=O + [OH]; 456
- C-H: [C]#CCC=CC(=O)O + [H]; 559
- C-H: C#C[CH]C=CC(=O)O + [H]; 326
- C-H: C#CC[C]=CC(=O)O + [H]; 466
- C-H: C#CCC=[C]C(=O)O + [H]; 478
- O-H: C#CCC=CC([O])=O + [H]; 459

**C#CCC=CC(N)=O**

- C-C: [C]#C + [CH2]C=CC(N)=O; 455
- C-C: C#C[CH2] + [CH]=CC(N)=O; 379
- C-C: [CH]=CCC#C + N[C]=O; 422
- C-N: C#CCC=C[C]=O + [NH2]; 412
- C-H: [C]#CCC=CC(N)=O + [H]; 558
- C-H: C#C[CH]C=CC(N)=O + [H]; 326
- C-H: C#CC[C]=CC(N)=O + [H]; 462
- C-H: C#CCC=[C]C(N)=O + [H]; 466
- N-H: C#CCC=CC([NH])=O + [H]; 468

**C#CCC=CC1CC1**

- C-C: [C]#C + [CH2]C=CC1CC1; 452
- C-C: C#C[CH2] + [CH]=CC1CC1; 372
- C-C: [CH]=CCC#C + [CH]1CC1; 464
- C-H: [C]#CCC=CC1CC1 + [H]; 559
- C-H: C#C[CH]C=CC1CC1 + [H]; 319
- C-H: C#CC[C]=CC1CC1 + [H]; 459
- C-H: C#CCC=[C]C1CC1 + [H]; 449
- C-H: C#CCC=C[C]1CC1 + [H]; 400
- C-H: C#CCC=CC1[CH]C1 + [H]; 448

**C#CCC=CCl**

- C-C: [C]#C + [CH2]C=CCl; 453
- C-C: C#C[CH2] + [CH]=CCl; 378
- C-Cl: [CH]=CCC#C + [Cl]; 400
- C-H: [C]#CCC=CCl + [H]; 559
- C-H: C#C[CH]C=CCl + [H]; 324
- C-H: C#CC[C]=CCl + [H]; 462
- C-H: C#CCC=[C]Cl + [H]; 458